Calculated geometry (isolated molecules, Å, at the energy minimum)

26
C9H11F3O3
H 2.3336 -0.3802 -0.5510
C 1.3596 -0.0007 -0.8478
H -0.7206 1.7009 -1.2864
O -1.1070 -0.7276 -2.5166
C -0.2309 -1.6854 -1.9379
H -3.4202 -1.5212 0.1739
C -0.5592 1.2906 -0.2895
H 0.5669 -1.8468 -2.6610
H 1.4097 0.3035 -1.8955
C -1.0449 -0.1713 -0.3069
H 1.4642 2.1271 -0.2835
F 2.2771 1.0226 3.1887
H -1.0800 1.9074 0.4387
O 1.1044 0.9366 1.3816
C 2.2124 1.4329 1.9345
C 0.2253 -1.0139 -0.6564
F 3.3306 1.0412 1.3066
O -1.9608 -0.4102 -1.3810
H 0.4503 -1.7298 0.1306
F 2.2320 2.7719 1.9320
C -1.7081 -0.5862 0.9699
H -1.1646 -0.3067 1.8648
H -0.7698 -2.6147 -1.7475
H -3.2690 -1.5077 2.0208
C -2.8626 -1.2438 1.0556
C 0.9313 1.2116 -0.0367
SMILES: C=C[C@@]12C[C@@H](OC(F)(F)F)C[C@@H]1COO2

26
C9H11F3O3
H -1.3240 1.5892 1.3490
C 0.9488 -2.3116 -1.6581
H 2.8781 1.6654 -1.4129
H 0.5566 1.9910 -0.8425
H 1.1842 -3.3260 -1.3715
O 0.2134 0.2269 -2.4838
H 1.0241 1.7761 1.5681
O 1.6746 0.5769 -2.6347
H 1.1015 -2.0184 -2.6866
C 0.0800 -0.0311 -1.1071
C -1.2463 0.3298 -0.4441
O -1.0832 -0.3689 1.9394
C 2.2202 0.8044 -1.3158
F -3.3007 -0.2118 1.7649
H -1.6733 1.2034 -0.9351
H -1.9792 -0.4716 -0.4449
C -0.8070 0.6965 1.0037
C 0.4718 -1.4472 -0.7655
C 0.7298 0.9084 0.9838
F -2.3832 -1.3462 3.3537
H 1.2137 0.0293 1.4059
C 0.9811 1.0420 -0.5033
H 0.3070 -1.7606 0.2588
C -2.2482 -0.2781 2.5905
H 2.7748 -0.0746 -0.9840
F -2.3145 0.8070 3.3721
SMILES: C=C[C@@]12C[C@@H](OC(F)(F)F)C[C@H]1COO2

45
C15H27NOS
H -1.5758 4.2590 0.3873
H -1.5632 0.8637 -1.4447
C -1.7887 1.5082 0.5855
H -3.1442 3.3047 2.2116
H -0.3408 0.7106 -4.8207
H 2.0142 -4.5513 -1.0842
H 1.5546 0.0804 -1.6929
C 0.0772 0.7790 -3.8188
H -0.7668 -0.9881 -0.0532
H 0.5639 -2.7464 -1.1579
H 3.8679 -1.1817 0.8054
H -1.6925 3.6344 -1.2590
H 2.9471 -5.4139 0.2532
H 2.0282 -2.2940 -2.0243
C -3.7370 2.8399 1.4209
H -1.1708 1.9298 1.3846
C -2.8612 2.5302 0.2136
H -0.2478 1.8884 -0.8800
H -3.4909 2.0829 -0.5628
H 0.2270 0.1493 1.8065
H 1.5278 -2.2177 4.1011
H -2.2804 0.6244 1.0061
S -0.1831 -0.8268 -3.0439
C 0.8342 0.0768 0.9051
H 1.1413 0.9925 -3.8955
C 1.3690 -2.0066 -1.2033
H -0.4231 1.5792 -3.2791
C -2.2546 3.8128 -0.3433
O 2.1918 -1.2752 2.4456
C 2.1410 -2.0441 0.0897
C 1.1650 -2.0009 3.1010
C 1.8940 -0.9815 1.1154
H 0.9524 -2.9351 2.5764
H 0.2451 -1.4181 3.1768
H -3.0319 4.5438 -0.5664
N 3.0607 -0.8760 0.2687
H 3.1877 -3.3456 1.4841
C -0.9176 1.0734 -0.5885
H -4.1850 1.9330 1.8278
C 2.5293 -4.4972 -0.1358
H -4.5411 3.5278 1.1596
C 2.6558 -3.3531 0.5398
C 0.7557 -0.6389 -1.4969
H 1.3455 1.0358 0.7861
C -0.0802 -0.1680 -0.3009
SMILES: C=C[C@@]12C[C@@H](SC)[C@H](CCC(C)C)C[C@]1(OC)N2